**Bonds broken and formed (calculated, gas phase, 298.15 K, bond dissociation enthalpies in kcal/mol, ±0.6 kcal/mol)**

CC(C)(C)c1ccc(C(F)(F)F)cn1 + hydrogen sulfide (S) → methanethiol (CS) + CC(C)c1ccc(C(F)(F)F)cn1; broken C-C in CC(C)(C)c1ccc(C(F)(F)F)cn1 75.6, S-H in hydrogen sulfide (S) 90.9; formed C-S in methanethiol (CS) 74.4, C-H in CC(C)c1ccc(C(F)(F)F)cn1 86.1; ΔH 166.5 - 160.5 = 6.0 kcal/mol